# Calculated geometry and vibrations of OCc1ccc2cnccc2c1, C10H9NO (isolated molecules, Å, at the energy minimum)

21
OCc1ccc2cnccc2c1 C10H9NO
H -1.8200 -1.1449 3.8826
H 0.5205 0.1015 1.9920
C -1.1111 -0.5634 0.8015
H -2.9101 -0.5259 1.9337
C -1.6329 -0.7038 -0.5106
C 0.1252 -0.0044 0.9923
C 0.8907 0.4297 -0.1190
H -2.1507 -2.1167 1.8096
H 0.7732 0.6179 -3.5183
H 2.6241 1.1359 0.9760
C 0.3679 0.2851 -1.4224
C 1.1618 0.7232 -2.5106
C -1.9488 -1.0496 1.9486
H 3.8357 1.8261 -1.0619
H -2.6118 -1.1470 -0.6445
C 2.1768 1.0043 0.0003
C -0.9141 -0.2899 -1.5983
O -1.2699 -0.8215 3.1683
C 2.8495 1.3880 -1.1298
H -1.3124 -0.3990 -2.5985
N 2.3564 1.2545 -2.3909

Frequencies (harmonic, cm-1): 58, 109, 172, 178, 234, 276, 334, 389, 426, 473, 521, 522, 535, 646, 652, 716, 787, 800, 805, 842, 913, 920, 949, 976, 980, 992, 1046, 1056, 1087, 1152, 1173, 1188, 1228, 1241, 1271, 1278, 1296, 1365, 1390, 1432, 1437, 1460, 1509, 1516, 1535, 1621, 1635, 1683, 2998, 3030, 3145, 3167, 3180, 3188, 3198, 3209, 3865
Zero-point energy: 105.5 kcal/mol
Entropy at 298.15 K (vibrations below 60 cm^-1 counted as 60): 403.1 J/(mol K)
Rotational constants (GHz): 2.337, 0.612, 0.486